## Conformers (computed, gas phase, atoms numbered as in the SMILES, hydrogens last, from a machine-learned potential, ±0.004 eV)

### C[Si](C)(C)[C@H]1CC[C@@H]1O

conformer	shape	energy above the lowest (eV)
1	C1-Si2-C5-C6 -52°; C7-C8-O9-H25 -54°	0.000
2	C1-Si2-C5-C6 -43°; C7-C8-O9-H25 180°	0.026

### C[Si](C)(C)[C@H]1CC[C@H]1S

conformer	shape	energy above the lowest (eV)
1	C1-Si2-C5-C6 -50°; C7-C8-S9-H25 -175°	0.000
2	C1-Si2-C5-C6 69°; C7-C8-S9-H25 -72°	0.016
3	C1-Si2-C5-C6 -165°; C7-C8-S9-H25 45°	0.068
4	C1-Si2-C5-C6 -41°; C7-C8-S9-H25 -71°	0.069

### C[Si](C)(C)[C@H]1CC[C@H]1[N+](=O)[O-]

conformer	shape	energy above the lowest (eV)
1	C1-Si2-C5-C6 -165°; C7-C8-N9-O10 21°	0.000
2	C1-Si2-C5-C6 -54°; C7-C8-N9-O10 -171°	0.037